## Enthalpies of homolysis, calculated (gas phase, 298.15 K, from a machine-learned potential, ±1.9 kJ/mol)

### Oc1cnc(O)cn1

{"bond": "C-O", "radicals_formed": "[OH] (hydroxyl radical) + Oc1cn[c]cn1", "enthalpy_of_homolysis_kj_per_mol": 475.9}
{"bond": "C-H", "radicals_formed": "Oc1[c]nc(O)cn1 + [H] (hydrogen atom)", "enthalpy_of_homolysis_kj_per_mol": 458.0}
{"bond": "O-H", "radicals_formed": "[O]c1cnc(O)cn1 + [H] (hydrogen atom)", "enthalpy_of_homolysis_kj_per_mol": 379.3}

### C=CCC(O)CN

{"bond": "C-H", "radicals_formed": "[CH]=CCC(O)CN + [H] (hydrogen atom)", "enthalpy_of_homolysis_kj_per_mol": 466.1}
{"bond": "C-H", "radicals_formed": "C=[C]CC(O)CN + [H] (hydrogen atom)", "enthalpy_of_homolysis_kj_per_mol": 450.4}
{"bond": "O-H", "radicals_formed": "C=CCC([O])CN + [H] (hydrogen atom)", "enthalpy_of_homolysis_kj_per_mol": 449.0}
{"bond": "C-C", "radicals_formed": "[CH]=C (vinyl radical) + [CH2]C(O)CN", "enthalpy_of_homolysis_kj_per_mol": 423.4}
{"bond": "N-H", "radicals_formed": "C=CCC(O)C[NH] + [H] (hydrogen atom)", "enthalpy_of_homolysis_kj_per_mol": 419.2}
{"bond": "C-O", "radicals_formed": "C=CC[CH]CN + [OH] (hydroxyl radical)", "enthalpy_of_homolysis_kj_per_mol": 412.5}
{"bond": "C-H", "radicals_formed": "C=CC[C](O)CN + [H] (hydrogen atom)", "enthalpy_of_homolysis_kj_per_mol": 388.8}
{"bond": "C-H", "radicals_formed": "C=CCC(O)[CH]N + [H] (hydrogen atom)", "enthalpy_of_homolysis_kj_per_mol": 387.9}
{"bond": "C-N", "radicals_formed": "[CH2]C(O)CC=C + [NH2] (amino radical)", "enthalpy_of_homolysis_kj_per_mol": 368.0}
{"bond": "C-H", "radicals_formed": "C=C[CH]C(O)CN + [H] (hydrogen atom)", "enthalpy_of_homolysis_kj_per_mol": 364.5}
{"bond": "C-C", "radicals_formed": "C=CC[CH]O + [CH2]N", "enthalpy_of_homolysis_kj_per_mol": 338.1}
{"bond": "C-C", "radicals_formed": "[CH2]C=C (allyl radical) + NC[CH]O", "enthalpy_of_homolysis_kj_per_mol": 297.6}

### CNc1nonc1NN

{"bond": "C-N", "radicals_formed": "C[NH] + NNc1[c]non1", "enthalpy_of_homolysis_kj_per_mol": 458.5}
{"bond": "C-H", "radicals_formed": "[CH2]Nc1nonc1NN + [H] (hydrogen atom)", "enthalpy_of_homolysis_kj_per_mol": 389.1}
{"bond": "C-N", "radicals_formed": "CNc1[c]non1 + [NH]N", "enthalpy_of_homolysis_kj_per_mol": 384.9}
{"bond": "N-H", "radicals_formed": "C[N]c1nonc1NN + [H] (hydrogen atom)", "enthalpy_of_homolysis_kj_per_mol": 369.5}
{"bond": "N-H", "radicals_formed": "CNc1nonc1N[NH] + [H] (hydrogen atom)", "enthalpy_of_homolysis_kj_per_mol": 339.2}
{"bond": "N-H", "radicals_formed": "CNc1nonc1[N]N + [H] (hydrogen atom)", "enthalpy_of_homolysis_kj_per_mol": 307.7}
{"bond": "C-N", "radicals_formed": "[CH3] (methyl radical) + [NH]c1nonc1NN", "enthalpy_of_homolysis_kj_per_mol": 305.2}
{"bond": "N-N", "radicals_formed": "CNc1nonc1[NH] + [NH2] (amino radical)", "enthalpy_of_homolysis_kj_per_mol": 222.5}